Enthalpies of isomers of C7H11NO2, calculated (gas phase, 298.15 K, machine-learned potential, ±0.5 kcal/mol):

{"isomer": "C[C@@H](CCO)c1ncco1", "enthalpy_above_the_lowest_of_these_kcal_per_mol": 0.0}
{"isomer": "C#CCN(C(=O)O)C(C)C", "enthalpy_above_the_lowest_of_these_kcal_per_mol": 14.1}
{"isomer": "NCC(=O)C(=O)CC1CC1", "enthalpy_above_the_lowest_of_these_kcal_per_mol": 20.4}